**Conformers of COC(=O)[C@@H]1CC(=O)N(SC)C1, calculated (gas phase, atoms numbered as in the SMILES, hydrogens last, ±0.004 eV)**

conformer: shape, relative energy (eV)
- 1: C1-O2-C3-O4 1°; O2-C3-C5-C6 -160°; C7-N9-S10-C11 -68°, 0.000
- 2: C1-O2-C3-O4 -1°; O2-C3-C5-C6 -102°; C7-N9-S10-C11 -70°, 0.001
- 3: C1-O2-C3-O4 -1°; O2-C3-C5-C6 -71°; C7-N9-S10-C11 -82°, 0.001
- 4: C1-O2-C3-O4 0°; O2-C3-C5-C6 -175°; C7-N9-S10-C11 83°, 0.026
- 5: C1-O2-C3-O4 0°; O2-C3-C5-C6 -58°; C7-N9-S10-C11 69°, 0.027